Vibrations (computed, gas phase, harmonic)

C(/C=C\c1ccncc1)=C/C=C/c1ccccc1, C17H15N

Harmonic vibrations (cm^-1): 17, 19, 34, 56, 73, 118, 146, 164, 200, 230, 264, 322, 360, 388, 395, 408, 449, 488, 512, 575, 602, 618, 628, 675, 699, 721, 754, 762, 775, 812, 816, 850, 857, 866, 876, 892, 928, 966, 983, 986, 990, 1003, 1005, 1007, 1014, 1017, 1026, 1050, 1091, 1100, 1108, 1151, 1174, 1201, 1216, 1226, 1238, 1243, 1264, 1290, 1297, 1331, 1344, 1360, 1362, 1402, 1440, 1473, 1488, 1528, 1533, 1588, 1610, 1627, 1644, 1648, 1665, 1671, 3140, 3152, 3156, 3171, 3173, 3173, 3174, 3180, 3184, 3188, 3192, 3193, 3200, 3206, 3210
Zero-point energy: 169.3 kcal/mol
Entropy at 298.15 K (vibrations below 60 cm^-1 counted as 60): 527.7 J/(mol K)
Rotational constants (GHz): 1.880, 0.109, 0.105

C(=C/C=C/c1ccncc1)/C=C/c1ccccc1, C17H15N

Harmonic vibrations (cm^-1): 13, 15, 29, 60, 96, 101, 132, 165, 184, 241, 257, 292, 331, 379, 383, 406, 431, 468, 514, 553, 599, 613, 627, 672, 680, 699, 742, 758, 788, 824, 849, 850, 870, 875, 876, 889, 927, 954, 977, 986, 990, 1003, 1004, 1007, 1013, 1016, 1047, 1053, 1090, 1102, 1109, 1170, 1176, 1201, 1220, 1234, 1244, 1261, 1266, 1294, 1304, 1326, 1340, 1354, 1362, 1365, 1440, 1456, 1486, 1530, 1532, 1594, 1616, 1628, 1644, 1648, 1665, 1674, 3140, 3146, 3150, 3169, 3170, 3171, 3173, 3174, 3181, 3186, 3190, 3192, 3200, 3202, 3210
Zero-point energy: 169.0 kcal/mol
Entropy at 298.15 K (vibrations below 60 cm^-1 counted as 60): 532.3 J/(mol K)
Rotational constants (GHz): 0.949, 0.126, 0.111

C(=C/C=C\c1ccncc1)/C=C\c1ccccc1, C17H15N

Harmonic vibrations (cm^-1): 22, 28, 36, 59, 66, 120, 138, 185, 198, 237, 286, 332, 385, 392, 413, 440, 449, 496, 522, 583, 592, 625, 669, 685, 707, 719, 754, 773, 781, 794, 810, 825, 838, 863, 866, 892, 940, 982, 984, 992, 992, 1000, 1005, 1006, 1008, 1016, 1026, 1050, 1091, 1100, 1106, 1118, 1173, 1200, 1211, 1218, 1229, 1243, 1252, 1275, 1291, 1328, 1357, 1360, 1380, 1432, 1441, 1473, 1489, 1527, 1532, 1587, 1605, 1623, 1644, 1650, 1664, 1668, 3150, 3156, 3167, 3171, 3173, 3174, 3175, 3181, 3183, 3188, 3192, 3192, 3200, 3205, 3209
Zero-point energy: 169.5 kcal/mol
Entropy at 298.15 K (vibrations below 60 cm^-1 counted as 60): 525.9 J/(mol K)
Rotational constants (GHz): 1.216, 0.127, 0.121

CCc1c[nH]cc1N(C)[C@@H]1CC[C@@]2(CO)SC[C@@H]2[C@@H]1SC, C16H26N2OS2

Harmonic vibrations (cm^-1): 5, 36, 48, 55, 80, 90, 124, 142, 143, 160, 164, 191, 198, 207, 219, 235, 238, 257, 264, 284, 303, 320, 335, 345, 361, 380, 407, 441, 449, 469, 508, 545, 561, 584, 615, 631, 637, 642, 667, 699, 735, 738, 743, 746, 778, 816, 832, 855, 900, 909, 936, 956, 965, 977, 980, 995, 1003, 1019, 1052, 1066, 1074, 1079, 1088, 1101, 1108, 1114, 1134, 1149, 1152, 1168, 1181, 1188, 1211, 1220, 1242, 1249, 1271, 1280, 1292, 1299, 1300, 1331, 1347, 1351, 1355, 1360, 1363, 1379, 1391, 1407, 1414, 1420, 1422, 1430, 1456, 1477, 1485, 1488, 1490, 1495, 1498, 1499, 1502, 1505, 1516, 1518, 1532, 1569, 1623, 2992, 3002, 3010, 3023, 3033, 3038, 3042, 3045, 3048, 3050, 3061, 3080, 3092, 3094, 3106, 3111, 3120, 3120, 3122, 3134, 3140, 3149, 3264, 3273, 3700, 3779
Zero-point energy: 254.7 kcal/mol
Entropy at 298.15 K (vibrations below 60 cm^-1 counted as 60): 640.7 J/(mol K)
Rotational constants (GHz): 0.443, 0.176, 0.164

CCc1c[nH]cc1N(C)[C@@H]1CC[C@@]2(CO)SC[C@H]2[C@H]1SC, C16H26N2OS2

Harmonic vibrations (cm^-1): 28, 38, 45, 61, 74, 91, 103, 132, 139, 151, 157, 177, 182, 188, 215, 219, 223, 233, 238, 261, 288, 297, 319, 354, 386, 387, 432, 445, 453, 465, 483, 505, 533, 573, 600, 638, 650, 678, 694, 702, 730, 736, 762, 773, 791, 804, 816, 865, 903, 906, 950, 954, 971, 974, 982, 1004, 1007, 1034, 1056, 1061, 1069, 1080, 1096, 1100, 1106, 1114, 1136, 1149, 1152, 1175, 1194, 1208, 1216, 1218, 1232, 1242, 1266, 1272, 1275, 1294, 1297, 1319, 1346, 1351, 1356, 1367, 1371, 1374, 1376, 1395, 1399, 1405, 1410, 1434, 1460, 1475, 1485, 1486, 1488, 1492, 1493, 1499, 1501, 1503, 1507, 1515, 1526, 1564, 1609, 2997, 3000, 3016, 3025, 3034, 3034, 3035, 3039, 3042, 3071, 3073, 3074, 3078, 3081, 3082, 3096, 3106, 3111, 3122, 3124, 3142, 3146, 3257, 3260, 3694, 3758
Zero-point energy: 254.2 kcal/mol
Entropy at 298.15 K (vibrations below 60 cm^-1 counted as 60): 650.3 J/(mol K)
Rotational constants (GHz): 0.399, 0.185, 0.165

COC(=O)CC(=O)OC(=O)Cc1ccc(C)cc1, C13H14O5

Harmonic vibrations (cm^-1): 8, 15, 28, 37, 54, 60, 72, 92, 114, 150, 161, 186, 233, 259, 290, 306, 333, 376, 389, 413, 416, 470, 513, 551, 559, 621, 650, 661, 685, 722, 777, 789, 828, 842, 857, 866, 884, 930, 967, 976, 980, 989, 1012, 1042, 1065, 1066, 1113, 1134, 1170, 1186, 1197, 1207, 1222, 1224, 1230, 1245, 1317, 1320, 1335, 1354, 1379, 1419, 1445, 1450, 1468, 1482, 1495, 1497, 1503, 1508, 1556, 1624, 1666, 1801, 1818, 1857, 3041, 3069, 3081, 3083, 3106, 3130, 3135, 3142, 3153, 3163, 3180, 3181, 3186, 3195
Zero-point energy: 157.8 kcal/mol
Entropy at 298.15 K (vibrations below 60 cm^-1 counted as 60): 583.7 J/(mol K)
Rotational constants (GHz): 0.499, 0.345, 0.228